**Calculated isomers (isolated molecules, 298.15 K)**

**C13H18 (±2 kJ/mol)**

isomer	enthalpy above the lowest of these (kJ/mol)
C=C(C)CCCCc1ccccc1	55
CC(C)(Cc1ccccc1)C1CC1	84
C[C@H]1CC[C@@H](Cc2ccccc2)C1	0
C=CC(C)(C)CCc1ccccc1	58
C=CC/C=C/C=C/C=C/C1CCC1	286

**C12H12ClNO3 (±1.1 kJ/mol)**

isomer	enthalpy above the lowest of these (kJ/mol)
CC(=O)N[C@H]1C(=O)OC[C@@H]1c1ccc(Cl)cc1	9
CC(=O)N[C@H]1C(=O)OC[C@H]1c1ccc(Cl)cc1	0

**C8H13ClO2 (±0.9 kJ/mol)**

isomer	enthalpy above the lowest of these (kJ/mol)
C=C(CCl)CO/C=C/COC	0
C=C(CCl)CO/C=C\COC	2

**C11H14N6OS (±1.2 kJ/mol)**

isomer	enthalpy above the lowest of these (kJ/mol)
C(=N/OC[C@H]1CCCCc2nn[nH]c21)/c1nncs1	0
C(=N\OC[C@H]1CCCCc2nn[nH]c21)/c1nncs1	4

**C8H13NO3 (±0.9 kJ/mol)**

isomer	enthalpy above the lowest of these (kJ/mol)
CC(=O)COC(=O)/C=C\N(C)C	24
CC(=O)COC(=O)/C=C/N(C)C	0

**C11H11NO4S (±1.1 kJ/mol)**

isomer	enthalpy above the lowest of these (kJ/mol)
C=C(/C=C/S(C)(=O)=O)c1ccc([N+](=O)[O-])cc1	0
C=C(/C=C\S(C)(=O)=O)c1ccc([N+](=O)[O-])cc1	22

**C9H12O2 (±0.9 kJ/mol)**

isomer	enthalpy above the lowest of these (kJ/mol)
CO/C=C/C=C\C=C\[C@H]1CO1	0
CO\C=C/C=C/C=C\[C@H]1CO1	7
CO/C=C/C=C/C=C\[C@H]1CO1	1
CO/C=C/C=C\C=C/[C@H]1CO1	8

**C16H18O2 (±3 kJ/mol)**

isomer	enthalpy above the lowest of these (kJ/mol)
Oc1cocc1CCC[C@H]1CCc2ccccc21	139
CC(=O)Oc1cccc2ccc(C(C)(C)C)cc12	0
c1ccc2cc(OCC[C@H]3CCOC3)ccc2c1	125